Enthalpies of isomers of C15H14N2O (calculated, isolated molecules, 298.15 K, from a machine-learned potential, ±1.2 kJ/mol):

isomer: relative enthalpy (kJ/mol)
C=C(CO/C=C\c1ccncc1)c1ccncc1: 0
C=C(CO/C=C/c1ccncc1)c1ccncc1: 1